**Calculated electron affinities of radicals (isolated molecules, 298.15 K, machine-learned potential, ±2 kJ/mol)**

radical: anion, electron affinity (kJ/mol)
- CP(C)C1CC[N]O1: CP(C)C1CC[N-]O1, 52
- CS(=O)(=O)CC=Cc1cccc([NH])c1: CS(=O)(=O)CC=Cc1cccc([NH-])c1, 200
- [CH2]C(=O)NCOc1cccc(C(=O)OC)c1: [CH2-]C(=O)NCOc1cccc(C(=O)OC)c1, 209
- CS(=O)(=O)[CH]C=Cc1cccc(N)c1: CS(=O)(=O)[CH-]C=Cc1cccc(N)c1, 210
- [CH2]S(=O)(=O)CC=Cc1cccc(N)c1: [CH2-]S(=O)(=O)CC=Cc1cccc(N)c1, 231
- C=Cc1ccncc1C[O]: C=Cc1ccncc1C[O-], 233
- COC(=O)c1cccc(OC[N]C(C)=O)c1: COC(=O)c1cccc(OC[N-]C(C)=O)c1, 317
- COC(=O)c1cocc1C([O])=O: COC(=O)c1cocc1C(=O)[O-], 362